**Conformers of C(=C\c1ccncc1)/OCCc1ccccc1, calculated (isolated molecules, atoms numbered as in the SMILES, hydrogens last, ±0.4 kJ/mol)**

conformer: shape, ΔE (kJ/mol)
1: C1-C2-C3-C4 -13°; C2-C1-O9-C10 -1°; C1-O9-C10-C11 -178°; O9-C10-C11-C12 -180°; C10-C11-C12-C13 -86°, 0.00
2: C1-C2-C3-C4 -162°; C2-C1-O9-C10 2°; C1-O9-C10-C11 178°; O9-C10-C11-C12 -178°; C10-C11-C12-C13 85°, 0.12
3: C1-C2-C3-C4 20°; C2-C1-O9-C10 175°; C1-O9-C10-C11 -85°; O9-C10-C11-C12 67°; C10-C11-C12-C13 -98°, 1.26
4: C1-C2-C3-C4 -15°; C2-C1-O9-C10 -1°; C1-O9-C10-C11 -177°; O9-C10-C11-C12 67°; C10-C11-C12-C13 -90°, 1.63
5: C1-C2-C3-C4 -16°; C2-C1-O9-C10 -4°; C1-O9-C10-C11 -79°; O9-C10-C11-C12 -179°; C10-C11-C12-C13 84°, 4.35